Computed effects of one substituent (isolated molecules, 298.15 K, from a machine-learned potential, ±0.6 kcal/mol)

Addition of methanol to the carbonyl group with CO

{"substituent": "carboxy", "molecule": "O=C(O)CC(=O)Cc1cccs1", "product": "COC(O)(CC(=O)O)Cc1cccs1", "reaction_enthalpy_kcal_per_mol": -13.0}
{"substituent": "bromo", "molecule": "O=C(CBr)Cc1cccs1", "product": "COC(O)(CBr)Cc1cccs1", "reaction_enthalpy_kcal_per_mol": -11.9}
{"substituent": "methoxymethyl", "molecule": "COCCC(=O)Cc1cccs1", "product": "COCCC(O)(Cc1cccs1)OC", "reaction_enthalpy_kcal_per_mol": -11.6}
{"substituent": "4-aminophenyl", "molecule": "Nc1ccc(CC(=O)Cc2cccs2)cc1", "product": "COC(O)(Cc1ccc(N)cc1)Cc1cccs1", "reaction_enthalpy_kcal_per_mol": -9.9}
{"substituent": "trimethylsilyl", "molecule": "C[Si](C)(C)CC(=O)Cc1cccs1", "product": "COC(O)(Cc1cccs1)C[Si](C)(C)C", "reaction_enthalpy_kcal_per_mol": -7.1}

Bond dissociation enthalpy

{"substituent": "tert-butyl", "molecule": "CC(C)(C)C(C)(C)CC(F)(F)F", "product": "[CH2]C(C)(CC(F)(F)F)C(C)(C)C + [H]", "bond_dissociation_enthalpy_kcal_per_mol": 101.2}
{"substituent": "isopropyl", "molecule": "CC(C)C(C)(C)CC(F)(F)F", "product": "[CH2]C(C)(CC(F)(F)F)C(C)C + [H]", "bond_dissociation_enthalpy_kcal_per_mol": 101.7}
{"substituent": "acetyl", "molecule": "CC(=O)C(C)(C)CC(F)(F)F", "product": "[CH2]C(C)(CC(F)(F)F)C(C)=O + [H]", "bond_dissociation_enthalpy_kcal_per_mol": 102.0}
{"substituent": "hydroxymethyl", "molecule": "CC(C)(CO)CC(F)(F)F", "product": "[CH2]C(C)(CO)CC(F)(F)F + [H]", "bond_dissociation_enthalpy_kcal_per_mol": 102.4}
{"substituent": "nitro", "molecule": "CC(C)(CC(F)(F)F)[N+](=O)[O-]", "product": "[CH2]C(C)(CC(F)(F)F)[N+](=O)[O-] + [H]", "bond_dissociation_enthalpy_kcal_per_mol": 103.3}

Proton affinity

{"substituent": "4-cyanophenyl", "molecule": "C=CC(OC(=O)CF)c1ccc(C#N)cc1", "product": "C=CC(OC(=[OH+])CF)c1ccc(C#N)cc1", "proton_affinity_kcal_per_mol": 194.7}
{"substituent": "carboxy", "molecule": "C=CC(OC(=O)CF)C(=O)O", "product": "C=CC(OC(=[OH+])CF)C(=O)O", "proton_affinity_kcal_per_mol": 195.5}
{"substituent": "4-pyridyl", "molecule": "C=CC(OC(=O)CF)c1ccncc1", "product": "C=CC(OC(=[OH+])CF)c1ccncc1", "proton_affinity_kcal_per_mol": 196.3}
{"substituent": "H", "molecule": "C=CCOC(=O)CF", "product": "C=CCOC(=[OH+])CF", "proton_affinity_kcal_per_mol": 196.3}
{"substituent": "4-methoxyphenyl", "molecule": "C=CC(OC(=O)CF)c1ccc(OC)cc1", "product": "C=CC(OC(=[OH+])CF)c1ccc(OC)cc1", "proton_affinity_kcal_per_mol": 203.4}